**Isomers of C4H8ClNO2, computed (gas phase, 298.15 K, ±0.4 kcal/mol)**

isomer	enthalpy above the lowest of these (kcal/mol)
CCN(CCl)C(=O)O	0.0
C[C@@H](NCCl)C(=O)O	6.1
CC(=O)N[C@@H](Cl)CO	6.7
CCOC(=O)[C@@H](N)Cl	10.5
C[C@@H](N)C(=O)OCCl	14.0
CC(=O)NCOCCl	15.3
CC[C@@H](NCl)C(=O)O	28.9
O[C@@H]1CN(Cl)CCO1	50.8
ON1CCO[C@@H](Cl)C1	61.7